## Conformers, calculated (gas phase, atoms numbered as in the SMILES, hydrogens last, machine-learned potential, ±0.1 kcal/mol)

### COC(=O)c1c(O)cccc1/C=N/[C@@H]1CC[C@H]2SCC[C@@H]2S1

conformer  shape                                                                                                                                                                                                  ΔE (kcal/mol)
1          C1-O2-C3-O4 2°; O2-C3-C5-C6 -166°; C5-C6-O7-H26 -3°; C10-C11-C12-N13 35°; C12-N13-C14-C15 115°; N13 on C14 equatorial; S18 on C17 equatorial; C20 on C21 equatorial; hydrogen bond O7-H···O4 1.70 Å    0.00
2          C1-O2-C3-O4 0°; O2-C3-C5-C6 -165°; C5-C6-O7-H26 -3°; C10-C11-C12-N13 33°; C12-N13-C14-C15 -131°; N13 on C14 equatorial; S18 on C17 equatorial; C20 on C21 equatorial; hydrogen bond O7-H···O4 1.70 Å   0.52
3          C1-O2-C3-O4 1°; O2-C3-C5-C6 157°; C5-C6-O7-H26 6°; C10-C11-C12-N13 -30°; C12-N13-C14-C15 128°; hydrogen bond O7-H···O4 1.72 Å                                                                          0.90
4          C1-O2-C3-O4 -7°; O2-C3-C5-C6 141°; C5-C6-O7-H26 11°; C10-C11-C12-N13 144°; C12-N13-C14-C15 -125°; N13 on C14 equatorial; S18 on C17 equatorial; C20 on C21 equatorial; hydrogen bond O7-H···O4 1.79 Å  2.41

### COC(=O)c1c(O)cccc1/C=N/[C@@H]1CC[C@H]2SCC[C@H]2S1

conformer  shape                                                                                                                                                                                            ΔE (kcal/mol)
1          C1-O2-C3-O4 0°; O2-C3-C5-C6 164°; C5-C6-O7-H26 3°; C10-C11-C12-N13 -43°; C12-N13-C14-C15 -138°; N13 on C14 axial; S18 on C17 axial; C20 on C21 equatorial; hydrogen bond O7-H···O4 1.71 Å        0.00
2          C1-O2-C3-O4 0°; O2-C3-C5-C6 -166°; C5-C6-O7-H26 -3°; C10-C11-C12-N13 37°; C12-N13-C14-C15 -123°; N13 on C14 axial; S18 on C17 axial; C20 on C21 equatorial; hydrogen bond O7-H···O4 1.70 Å       0.05
3          C1-O2-C3-O4 -1°; O2-C3-C5-C6 -28°; C5-C6-O7-H26 9°; C10-C11-C12-N13 -26°; C12-N13-C14-C15 134°; N13 on C14 axial; S18 on C17 axial; C20 on C21 equatorial                                        0.79
4          C1-O2-C3-O4 2°; O2-C3-C5-C6 -165°; C5-C6-O7-H26 -3°; C10-C11-C12-N13 33°; C12-N13-C14-C15 114°; N13 on C14 equatorial; S18 on C17 equatorial; C20 on C21 axial; hydrogen bond O7-H···O4 1.70 Å   1.56
5          C1-O2-C3-O4 0°; O2-C3-C5-C6 -165°; C5-C6-O7-H26 -3°; C10-C11-C12-N13 34°; C12-N13-C14-C15 -133°; N13 on C14 equatorial; S18 on C17 equatorial; C20 on C21 axial; hydrogen bond O7-H···O4 1.70 Å  1.69

### COC(=O)c1c(O)cccc1/C=N\[C@@H]1CC[C@@H]2SCC[C@H]2S1

conformer  shape                                                                                                                                                                                           ΔE (kcal/mol)
1          C1-O2-C3-O4 -8°; O2-C3-C5-C6 165°; C5-C6-O7-H26 5°; C10-C11-C12-N13 87°; C12-N13-C14-C15 -147°; N13 on C14 axial; S18 on C17 equatorial; C20 on C21 equatorial; hydrogen bond O7-H···O4 1.72 Å  0.00
2          C1-O2-C3-O4 0°; O2-C3-C5-C6 0°; C5-C6-O7-H26 0°; C10-C11-C12-N13 -63°; C12-N13-C14-C15 -128°; N13 on C14 axial; S18 on C17 equatorial; C20 on C21 equatorial                                    3.58

### COC(=O)c1c(OC)ccnc1Br

conformer  shape                                                ΔE (kcal/mol)
1          C1-O2-C3-O4 -2°; O2-C3-C5-C6 95°; C5-C6-O7-C8 180°   0.00
2          C1-O2-C3-O4 -3°; O2-C3-C5-C6 110°; C5-C6-O7-C8 101°  2.82

### COC(=O)c1c(OC)csc1Cl

conformer  shape                                                 ΔE (kcal/mol)
1          C1-O2-C3-O4 2°; O2-C3-C5-C6 34°; C5-C6-O7-C8 178°     0.00
2          C1-O2-C3-O4 -3°; O2-C3-C5-C6 147°; C5-C6-O7-C8 -179°  0.20

### COC(=O)c1c([P@@](C)C[N+](=O)[O-])cc(Cl)c(F)c1O

conformer  shape                                                                                                                        ΔE (kcal/mol)
1          C1-O2-C3-O4 3°; O2-C3-C5-C6 10°; C5-C6-P7-C8 172°; C6-P7-C9-N10 -38°; P7-C9-N10-O11 94°; hydrogen bond O19-H···O4 1.68 Å     0.00
2          C1-O2-C3-O4 4°; O2-C3-C5-C6 13°; C5-C6-P7-C8 174°; C6-P7-C9-N10 163°; P7-C9-N10-O11 -102°; hydrogen bond O19-H···O4 1.68 Å   0.63
3          C1-O2-C3-O4 -3°; O2-C3-C5-C6 -5°; C5-C6-P7-C8 -177°; C6-P7-C9-N10 87°; P7-C9-N10-O11 -100°; hydrogen bond O19-H···O4 1.66 Å  0.85
4          C1-O2-C3-O4 2°; O2-C3-C5-C6 -168°; C5-C6-P7-C8 176°; C6-P7-C9-N10 -36°; P7-C9-N10-O11 92°                                    1.18
5          C1-O2-C3-O4 3°; O2-C3-C5-C6 -133°; C5-C6-P7-C8 169°; C6-P7-C9-N10 -47°; P7-C9-N10-O11 -87°                                   3.98